## Vibrations (calculated, gas phase, harmonic)

### Cc1csc([P@@](CC=O)[C@@H](Br)NC(=O)[C@]2(Cl)CC[C@]2(C)C=O)n1, C14H17BrClN2O3PS

Harmonic vibrations (cm^-1): 18, 26, 34, 42, 52, 66, 81, 84, 91, 106, 116, 128, 142, 166, 173, 182, 199, 208, 231, 235, 252, 272, 283, 296, 302, 319, 333, 345, 359, 381, 414, 439, 454, 475, 529, 540, 555, 572, 623, 643, 657, 680, 707, 711, 738, 760, 762, 791, 813, 837, 876, 876, 899, 909, 956, 964, 968, 987, 1004, 1015, 1016, 1017, 1059, 1066, 1077, 1141, 1149, 1158, 1171, 1185, 1194, 1206, 1234, 1251, 1263, 1270, 1282, 1313, 1330, 1342, 1410, 1413, 1422, 1437, 1438, 1442, 1484, 1486, 1490, 1493, 1494, 1501, 1544, 1569, 1717, 1756, 1762, 2989, 3000, 3045, 3045, 3047, 3074, 3089, 3109, 3114, 3116, 3121, 3133, 3140, 3146, 3157, 3260, 3469
Zero-point energy: 186.3 kcal/mol
Entropy at 298.15 K (vibrations below 60 cm^-1 counted as 60): 709.5 J/(mol K)
Rotational constants (GHz): 0.218, 0.170, 0.129

### Cc1csc([Si@@](C)(CN)C/C=N/O)n1, C8H15N3OSSi

Harmonic vibrations (cm^-1): 15, 22, 52, 76, 93, 103, 120, 136, 142, 144, 176, 189, 210, 225, 262, 322, 325, 348, 361, 373, 379, 412, 536, 558, 570, 636, 653, 678, 695, 726, 756, 761, 789, 818, 845, 876, 911, 952, 962, 970, 1010, 1046, 1054, 1065, 1070, 1119, 1163, 1178, 1196, 1263, 1286, 1295, 1331, 1370, 1406, 1426, 1431, 1454, 1461, 1464, 1479, 1487, 1493, 1564, 1672, 1693, 2966, 3030, 3042, 3047, 3049, 3104, 3112, 3116, 3118, 3120, 3140, 3253, 3483, 3576, 3847
Zero-point energy: 143.9 kcal/mol
Entropy at 298.15 K (vibrations below 60 cm^-1 counted as 60): 563.4 J/(mol K)
Rotational constants (GHz): 0.619, 0.411, 0.310

### Cc1csc([Si@@](C)(CN)C/C=N\O)n1, C8H15N3OSSi

Harmonic vibrations (cm^-1): 14, 27, 65, 78, 95, 96, 124, 132, 141, 163, 169, 199, 209, 236, 286, 321, 334, 359, 370, 397, 413, 525, 543, 558, 636, 646, 657, 678, 696, 749, 755, 761, 803, 819, 861, 876, 902, 914, 916, 969, 1010, 1012, 1047, 1065, 1071, 1119, 1163, 1171, 1190, 1263, 1296, 1331, 1333, 1370, 1380, 1407, 1432, 1448, 1459, 1459, 1479, 1487, 1494, 1565, 1672, 1700, 2965, 3032, 3043, 3048, 3058, 3116, 3117, 3121, 3122, 3139, 3175, 3253, 3482, 3575, 3847
Zero-point energy: 144.4 kcal/mol
Entropy at 298.15 K (vibrations below 60 cm^-1 counted as 60): 557.1 J/(mol K)
Rotational constants (GHz): 0.748, 0.383, 0.311

### Cc1cscc1Cc1ncc(N)n1/C=N/[C@@]12CCNCC[C@@H]1C2, C17H23N5S

Harmonic vibrations (cm^-1): 18, 21, 41, 50, 61, 74, 107, 130, 164, 174, 188, 197, 226, 228, 252, 271, 278, 295, 319, 331, 346, 366, 378, 389, 416, 425, 456, 477, 507, 533, 551, 554, 566, 616, 630, 654, 662, 690, 696, 711, 736, 746, 776, 779, 783, 796, 812, 859, 861, 879, 884, 906, 913, 929, 945, 947, 966, 976, 1021, 1022, 1044, 1057, 1060, 1082, 1089, 1111, 1126, 1126, 1143, 1148, 1158, 1188, 1197, 1204, 1225, 1236, 1246, 1273, 1290, 1293, 1324, 1331, 1335, 1344, 1378, 1386, 1400, 1407, 1415, 1422, 1428, 1436, 1444, 1472, 1478, 1480, 1484, 1488, 1492, 1494, 1498, 1502, 1511, 1518, 1583, 1596, 1618, 1651, 1718, 2952, 2961, 3004, 3024, 3031, 3039, 3051, 3070, 3076, 3079, 3090, 3104, 3129, 3154, 3156, 3169, 3231, 3239, 3245, 3261, 3513, 3544, 3653
Zero-point energy: 243.4 kcal/mol
Entropy at 298.15 K (vibrations below 60 cm^-1 counted as 60): 629.1 J/(mol K)
Rotational constants (GHz): 0.314, 0.185, 0.130

### Cc1cscc1Cc1ncc(N)n1/C=N\[C@@]12CCNCC[C@@H]1C2, C17H23N5S

Harmonic vibrations (cm^-1): 25, 34, 36, 46, 65, 74, 81, 113, 117, 128, 151, 178, 206, 216, 247, 262, 268, 285, 306, 314, 344, 353, 373, 405, 417, 436, 470, 476, 524, 552, 556, 571, 593, 598, 639, 649, 664, 670, 704, 719, 743, 772, 778, 784, 788, 812, 820, 844, 866, 871, 877, 881, 904, 915, 928, 939, 955, 966, 1015, 1019, 1044, 1050, 1060, 1077, 1083, 1112, 1124, 1128, 1138, 1149, 1160, 1183, 1189, 1203, 1214, 1238, 1244, 1266, 1271, 1286, 1306, 1325, 1331, 1339, 1373, 1393, 1395, 1402, 1410, 1419, 1423, 1430, 1442, 1470, 1472, 1478, 1484, 1487, 1489, 1493, 1498, 1501, 1510, 1516, 1566, 1599, 1615, 1665, 1701, 2947, 2956, 3020, 3039, 3041, 3041, 3069, 3075, 3076, 3089, 3099, 3106, 3128, 3130, 3149, 3153, 3235, 3238, 3241, 3256, 3515, 3541, 3621
Zero-point energy: 242.8 kcal/mol
Entropy at 298.15 K (vibrations below 60 cm^-1 counted as 60): 640.0 J/(mol K)
Rotational constants (GHz): 0.312, 0.232, 0.162

### Cc1csnc1N(C)C, C6H10N2S

Harmonic vibrations (cm^-1): 82, 150, 182, 208, 222, 243, 267, 302, 364, 391, 491, 508, 574, 580, 746, 769, 803, 861, 872, 971, 1019, 1064, 1079, 1124, 1145, 1183, 1191, 1250, 1316, 1401, 1415, 1447, 1448, 1486, 1492, 1496, 1502, 1508, 1513, 1537, 1592, 2985, 3005, 3038, 3094, 3095, 3104, 3129, 3151, 3164, 3234
Zero-point energy: 98.3 kcal/mol
Entropy at 298.15 K (vibrations below 60 cm^-1 counted as 60): 393.1 J/(mol K)
Rotational constants (GHz): 2.161, 1.223, 0.837